Geometry and vibrations (calculated, isolated molecules, Å, at the energy minimum)

O=C(N[C@@H](Br)c1ccccc1)c1ccccc1, C14H12BrNO:

Frequencies (harmonic, cm-1): 24, 25, 37, 56, 67, 95, 162, 165, 224, 245, 285, 317, 398, 408, 410, 432, 488, 505, 564, 596, 620, 625, 656, 688, 701, 709, 720, 782, 810, 819, 857, 863, 922, 936, 948, 989, 996, 1008, 1014, 1017, 1019, 1047, 1049, 1089, 1100, 1111, 1164, 1174, 1176, 1196, 1201, 1203, 1263, 1276, 1324, 1331, 1354, 1354, 1378, 1481, 1488, 1519, 1535, 1545, 1630, 1635, 1652, 1654, 1749, 3167, 3170, 3178, 3180, 3188, 3190, 3199, 3200, 3208, 3211, 3215, 3637
Zero-point energy: 142.4 kcal/mol
Entropy at 298.15 K (vibrations below 60 cm^-1 counted as 60): 523.9 J/(mol K)
Rotational constants (GHz): 0.579, 0.202, 0.169

29
O=C(N[C@@H](Br)c1ccccc1)c1ccccc1
C -2.54 0.41 0.32
C -0.94 -1.01 -1.04
Br 1.89 0.14 -2.76
C -3.84 0.84 0.59
H -1.73 0.77 0.95
O -0.76 -2.03 -1.68
H -4.02 1.54 1.39
C 3.24 -1.00 0.73
C 3.48 1.72 1.27
H 1.51 -1.65 -1.10
H -5.90 0.70 0.03
H -0.06 0.68 -0.26
C -4.89 0.36 -0.18
H -3.15 -1.70 -2.24
C 2.45 -0.08 0.04
C 1.45 -0.58 -0.95
H 4.98 1.14 2.71
H -5.48 -0.93 -1.79
C -3.36 -0.98 -1.46
C 2.58 1.28 0.31
C -2.30 -0.50 -0.71
H 2.00 2.00 -0.25
H 3.15 -2.05 0.51
H 3.58 2.77 1.48
H 4.77 -1.27 2.21
C 4.15 -0.56 1.69
C 4.27 0.80 1.96
N 0.12 -0.25 -0.58
C -4.66 -0.55 -1.20

CC/C=C/CN[N+](=O)[O-], C5H10N2O2:

Frequencies (harmonic, cm-1): 34, 66, 81, 124, 154, 197, 273, 300, 402, 428, 511, 600, 609, 750, 785, 796, 845, 885, 938, 995, 1018, 1048, 1079, 1099, 1131, 1184, 1265, 1294, 1326, 1328, 1362, 1372, 1396, 1415, 1444, 1483, 1491, 1507, 1514, 1659, 1723, 3036, 3040, 3082, 3083, 3115, 3121, 3124, 3141, 3158, 3570
Zero-point energy: 99.2 kcal/mol
Entropy at 298.15 K (vibrations below 60 cm^-1 counted as 60): 414.1 J/(mol K)
Rotational constants (GHz): 3.342, 0.672, 0.634

19
CC/C=C/CN[N+](=O)[O-]
C 1.02 0.14 -0.41
H 1.78 0.45 0.30
C 0.84 2.31 -1.65
H -0.14 2.53 -1.22
H 2.01 0.60 -2.22
C 0.13 -0.77 -0.03
C 1.05 0.80 -1.75
H 1.59 2.76 -1.01
H -1.18 -0.04 2.32
N -2.28 -1.49 1.67
H 0.28 0.35 -2.39
H 0.90 2.78 -2.62
C 0.11 -1.39 1.34
H 0.14 -2.48 1.29
O -2.27 -2.52 1.02
N -1.06 -1.03 2.14
H 0.97 -1.06 1.92
O -3.26 -0.85 2.01
H -0.65 -1.10 -0.72

CC[C@H]1CC[C@H](C(=O)OC)CC1, C10H18O2:

Frequencies (harmonic, cm-1): 22, 55, 87, 105, 149, 160, 205, 223, 232, 256, 269, 310, 364, 397, 442, 464, 481, 531, 715, 764, 778, 801, 811, 883, 914, 924, 938, 972, 1001, 1039, 1049, 1063, 1075, 1084, 1119, 1132, 1178, 1186, 1190, 1212, 1227, 1247, 1266, 1289, 1307, 1315, 1333, 1348, 1357, 1377, 1379, 1397, 1410, 1418, 1419, 1479, 1485, 1493, 1493, 1496, 1498, 1507, 1509, 1509, 1516, 1791, 2987, 3005, 3010, 3019, 3025, 3036, 3042, 3048, 3056, 3064, 3068, 3081, 3087, 3093, 3109, 3118, 3146, 3177
Zero-point energy: 169.6 kcal/mol
Entropy at 298.15 K (vibrations below 60 cm^-1 counted as 60): 469.3 J/(mol K)
Rotational constants (GHz): 2.585, 0.400, 0.370

30
CC[C@H]1CC[C@H](C(=O)OC)CC1
H 1.54 -0.96 1.10
H -1.61 1.15 3.21
H -1.73 0.74 -0.48
C -1.79 2.99 2.11
C 2.19 -2.34 -3.64
H -0.83 3.42 2.40
C -0.55 -0.67 1.58
C 0.39 -1.05 -0.71
C -1.73 1.47 2.17
H -2.55 3.38 2.78
H 0.57 -2.41 0.96
C 0.56 -1.33 0.78
H -0.75 2.19 -0.34
H -0.54 -1.49 -1.07
C -0.61 0.84 1.35
H -0.40 -0.87 2.65
H 1.76 -2.42 -4.63
H 0.20 0.65 -2.03
O 2.62 -1.90 -1.10
H 1.31 0.89 -0.68
H 2.54 -3.31 -3.29
H -2.69 1.05 1.84
H 0.34 1.28 1.68
C 0.35 0.46 -0.96
C 1.52 -1.65 -1.51
H -2.02 3.34 1.11
C -0.76 1.12 -0.15
O 1.15 -1.85 -2.79
H 3.03 -1.65 -3.64
H -1.51 -1.10 1.31

CO/C=C\[C@@H](C=O)B(O)O, C5H9BO4:

Frequencies (harmonic, cm-1): 16, 51, 68, 102, 142, 162, 214, 238, 288, 364, 393, 428, 530, 554, 591, 630, 705, 749, 767, 797, 924, 953, 992, 1029, 1037, 1083, 1118, 1157, 1178, 1185, 1209, 1278, 1290, 1363, 1408, 1418, 1448, 1486, 1503, 1516, 1710, 1746, 2966, 3022, 3025, 3096, 3160, 3165, 3218, 3695, 3850
Zero-point energy: 92.9 kcal/mol
Entropy at 298.15 K (vibrations below 60 cm^-1 counted as 60): 437.9 J/(mol K)
Rotational constants (GHz): 1.630, 1.045, 0.886

19
CO/C=C\[C@@H](C=O)B(O)O
H -0.46 2.17 -1.24
H 1.71 -2.10 1.14
O 0.06 -1.40 0.11
O 1.43 1.46 0.99
H 0.12 -2.76 1.60
C -1.87 0.74 -0.69
H 1.63 1.74 1.89
H 0.90 0.55 -2.42
H -2.11 -0.13 -1.32
O -2.73 1.26 -0.01
C 0.66 -0.98 -1.04
H 0.90 -3.29 0.09
C 0.75 -2.45 0.77
B 0.10 1.54 0.75
C 0.44 0.25 -1.49
H 1.29 -1.70 -1.55
H -1.66 1.94 1.42
C -0.43 1.20 -0.73
O -0.74 1.96 1.73

C=Cc1cocc1C(=O)OC, C8H8O3:

Frequencies (harmonic, cm-1): 45, 76, 114, 129, 158, 196, 221, 262, 320, 366, 426, 548, 603, 614, 669, 712, 767, 809, 816, 846, 897, 930, 988, 1023, 1064, 1086, 1131, 1186, 1197, 1220, 1242, 1259, 1322, 1342, 1415, 1469, 1482, 1496, 1509, 1578, 1624, 1682, 1783, 3066, 3148, 3149, 3180, 3200, 3245, 3286, 3296
Zero-point energy: 91.8 kcal/mol
Entropy at 298.15 K (vibrations below 60 cm^-1 counted as 60): 424.0 J/(mol K)
Rotational constants (GHz): 1.865, 0.812, 0.571

19
C=Cc1cocc1C(=O)OC
C -1.91 0.92 0.55
H -2.16 0.67 -0.47
C 1.23 -0.83 1.31
C -2.64 1.81 1.23
C -0.46 -0.00 2.41
H 1.19 -1.53 -3.31
C 1.99 -0.98 -2.81
H 2.18 -1.32 1.23
C 0.38 -0.31 0.38
H -1.00 0.18 3.32
O -0.19 0.12 -1.88
O 1.74 -0.92 -1.40
C 0.58 -0.33 -1.07
H 2.04 0.02 -3.23
H 2.94 -1.49 -2.92
O 0.73 -0.65 2.55
C -0.73 0.25 1.10
H -2.38 2.12 2.23
H -3.52 2.26 0.78